Computed conformers (isolated molecules, atoms numbered as in the SMILES, hydrogens last, ±0.004 eV)

**N#Cc1ccc(C[C@@H](CCl)CC=O)cc1**

conformer	shape	energy above the lowest (eV)
1	C5-C6-C7-C8 -102°; C6-C7-C8-C9 62°; C7-C8-C9-Cl10 64°; C7-C8-C11-C12 72°; C8-C11-C12-O13 6°	0.000
2	C5-C6-C7-C8 109°; C6-C7-C8-C9 170°; C7-C8-C9-Cl10 64°; C7-C8-C11-C12 166°; C8-C11-C12-O13 -4°	0.034
3	C5-C6-C7-C8 71°; C6-C7-C8-C9 71°; C7-C8-C9-Cl10 -173°; C7-C8-C11-C12 72°; C8-C11-C12-O13 4°	0.045
4	C5-C6-C7-C8 85°; C6-C7-C8-C9 -65°; C7-C8-C9-Cl10 -59°; C7-C8-C11-C12 65°; C8-C11-C12-O13 4°	0.053
5	C5-C6-C7-C8 88°; C6-C7-C8-C9 -61°; C7-C8-C9-Cl10 -60°; C7-C8-C11-C12 164°; C8-C11-C12-O13 -2°	0.067

**N#Cc1ccc(C[C@@H](Cl)CC=O)cc1**

conformer	shape	energy above the lowest (eV)
1	C5-C6-C7-C8 80°; C6-C7-C8-Cl9 69°; C7-C8-C10-C11 73°; C8-C10-C11-O12 3°	0.000
2	C5-C6-C7-C8 81°; C6-C7-C8-Cl9 -75°; C7-C8-C10-C11 65°; C8-C10-C11-O12 2°	0.002
3	C5-C6-C7-C8 97°; C6-C7-C8-Cl9 171°; C7-C8-C10-C11 -63°; C8-C10-C11-O12 90°	0.037
4	C5-C6-C7-C8 111°; C6-C7-C8-Cl9 174°; C7-C8-C10-C11 166°; C8-C10-C11-O12 -16°	0.049
5	C5-C6-C7-C8 -75°; C6-C7-C8-Cl9 -179°; C7-C8-C10-C11 -58°; C8-C10-C11-O12 18°	0.062

**NC(=O)[C@@H](CBr)CC=O**

conformer	shape	energy above the lowest (eV)
1	H10-N1-C2-O3 -8°; N1-C2-C4-C5 152°; C2-C4-C5-Br6 -173°; C2-C4-C7-C8 79°; C4-C7-C8-O9 0°; hydrogen bond N1-H···O9 2.12 Å	0.000
2	H10-N1-C2-O3 -162°; N1-C2-C4-C5 138°; C2-C4-C5-Br6 -68°; C2-C4-C7-C8 76°; C4-C7-C8-O9 4°	0.050
3	H10-N1-C2-O3 164°; N1-C2-C4-C5 -53°; C2-C4-C5-Br6 -172°; C2-C4-C7-C8 -76°; C4-C7-C8-O9 8°; hydrogen bond N1-H···O9 2.02 Å	0.097
4	H10-N1-C2-O3 8°; N1-C2-C4-C5 -178°; C2-C4-C5-Br6 76°; C2-C4-C7-C8 83°; C4-C7-C8-O9 -6°; hydrogen bond N1-H···O9 2.04 Å	0.111